## Calculated effects of one substituent (isolated molecules, 298.15 K, from a machine-learned potential, ±3 kJ/mol)

### Bond dissociation enthalpy

substituent	molecule	product	bond dissociation enthalpy (kJ/mol)
carboxy	CC(=O)Oc1cccc(CCC(=O)O)c1	CC(=O)Oc1cccc([CH]CC(=O)O)c1 + [H]	380.8
acetoxy	CC(=O)OCCc1cccc(OC(C)=O)c1	CC(=O)OC[CH]c1cccc(OC(C)=O)c1 + [H]	374.9
amino	CC(=O)Oc1cccc(CCN)c1	CC(=O)Oc1cccc([CH]CN)c1 + [H]	375.8
vinyl	C=CCCc1cccc(OC(C)=O)c1	C=CC[CH]c1cccc(OC(C)=O)c1 + [H]	371.1
fluoro	CC(=O)Oc1cccc(CCF)c1	CC(=O)Oc1cccc([CH]CF)c1 + [H]	376.2
nitro	CC(=O)Oc1cccc(CC[N+](=O)[O-])c1	CC(=O)Oc1cccc([CH]C[N+](=O)[O-])c1 + [H]	372.9
chloro	CC(=O)Oc1cccc(CCCl)c1	CC(=O)Oc1cccc([CH]CCl)c1 + [H]	372.3
methyl	CCCc1cccc(OC(C)=O)c1	CC[CH]c1cccc(OC(C)=O)c1 + [H]	369.1
dimethylamino	CC(=O)Oc1cccc(CCN(C)C)c1	CC(=O)Oc1cccc([CH]CN(C)C)c1 + [H]	368.2
acetamido	CC(=O)NCCc1cccc(OC(C)=O)c1	CC(=O)NC[CH]c1cccc(OC(C)=O)c1 + [H]	390.0
methylthio	CSCCc1cccc(OC(C)=O)c1	CSC[CH]c1cccc(OC(C)=O)c1 + [H]	367.8
isopropyl	CC(=O)Oc1cccc(CCC(C)C)c1	CC(=O)Oc1cccc([CH]CC(C)C)c1 + [H]	367.0
cyclopropyl	CC(=O)Oc1cccc(CCC2CC2)c1	CC(=O)Oc1cccc([CH]CC2CC2)c1 + [H]	372.3
hydroxymethyl	CC(=O)Oc1cccc(CCCO)c1	CC(=O)Oc1cccc([CH]CCO)c1 + [H]	379.8
tert-butyl	CC(=O)Oc1cccc(CCC(C)(C)C)c1	CC(=O)Oc1cccc([CH]CC(C)(C)C)c1 + [H]	362.8
bromo	CC(=O)Oc1cccc(CCBr)c1	CC(=O)Oc1cccc([CH]CBr)c1 + [H]	365.1
trifluoromethyl	CC(=O)Oc1cccc(CCC(F)(F)F)c1	CC(=O)Oc1cccc([CH]CC(F)(F)F)c1 + [H]	373.1
ethyl	CCCCc1cccc(OC(C)=O)c1	CCC[CH]c1cccc(OC(C)=O)c1 + [H]	369.9
methoxy	COCCc1cccc(OC(C)=O)c1	COC[CH]c1cccc(OC(C)=O)c1 + [H]	374.3
methylsulfonyl	CC(=O)Oc1cccc(CCS(C)(=O)=O)c1	CC(=O)Oc1cccc([CH]CS(C)(=O)=O)c1 + [H]	367.6

### Hydrogenation of the C=C bond with [H][H]

substituent	molecule	product	reaction enthalpy (kJ/mol)
dimethylphosphino	CP(C)C1CCC=C1c1ccc(F)cc1	CP(C)C1CCCC1c1ccc(F)cc1	-100.1
hydroxy	OC1CCC=C1c1ccc(F)cc1	OC1CCCC1c1ccc(F)cc1	-98.8
carboxy	O=C(O)C1CCC=C1c1ccc(F)cc1	O=C(O)C1CCCC1c1ccc(F)cc1	-101.1
H	Fc1ccc(C2=CCCC2)cc1	Fc1ccc(C2CCCC2)cc1	-93.3
hydroxymethyl	OCC1CCC=C1c1ccc(F)cc1	OCC1CCCC1c1ccc(F)cc1	-95.7
bromo	Fc1ccc(C2=CCCC2Br)cc1	Fc1ccc(C2CCCC2Br)cc1	-94.4

### Loss of hydrogen chloride

substituent	molecule	product	reaction enthalpy (kJ/mol)
ethyl	CCC(Cl)CC	CC=CCC + Cl	67.1
4-(trifluoromethyl)phenyl	CCC(Cl)c1ccc(C(F)(F)F)cc1	CC=Cc1ccc(C(F)(F)F)cc1 + Cl	48.3
4-pyridyl	CCC(Cl)c1ccncc1	CC=Cc1ccncc1 + Cl	47.4
4-fluorophenyl	CCC(Cl)c1ccc(F)cc1	CC=Cc1ccc(F)cc1 + Cl	50.3
4-methoxyphenyl	CCC(Cl)c1ccc(OC)cc1	CC=Cc1ccc(OC)cc1 + Cl	51.5
trimethylsilyl	CCC(Cl)[Si](C)(C)C	CC=C[Si](C)(C)C + Cl	55.6
nitro	CCC(Cl)[N+](=O)[O-]	CC=C[N+](=O)[O-] + Cl	44.8
H	CCCCl	C=CC + Cl	61.1
tert-butyl	CCC(Cl)C(C)(C)C	CC=CC(C)(C)C + Cl	60.6
dihydroxyboryl	CCC(Cl)B(O)O	CC=CB(O)O + Cl	55.1
dimethylamino	CCC(Cl)N(C)C	CC=CN(C)C + Cl	70.3
bromo	CCC(Cl)Br	CC=CBr + Cl	53.2
2-furyl	CCC(Cl)c1ccco1	CC=Cc1ccco1 + Cl	42.4
dimethylphosphino	CCC(Cl)P(C)C	CC=CP(C)C + Cl	57.9
methylthio	CCC(Cl)SC	CC=CSC + Cl	58.3